**Proton affinities of C=CC=C(S)C(=O)C(F)F, computed (isolated molecules, 298.15 K, ±0.5 kcal/mol)**

ion formed                atom  proton affinity (kcal/mol)
C=CC=C(S)C(=[OH+])C(F)F   O     192.9
C=CC=C([SH2+])C(=O)C(F)F  S     185.5